Electron affinities of radicals (computed, isolated molecules, 298.15 K, ±0.6 kcal/mol):

radical	anion	electron affinity (kcal/mol)
CC(=O)N[C](NC(=O)c1ccccc1)C(N)=O	CC(=O)N[C-](NC(=O)c1ccccc1)C(N)=O	39.3
CC(=O)N[C](NC(=O)c1ccccc1)C(C)=O	CC(=O)N[C-](NC(=O)c1ccccc1)C(C)=O	44.9
[CH2]C(=O)NC(NC(=O)c1ccccc1)C1CC1	[CH2-]C(=O)NC(NC(=O)c1ccccc1)C1CC1	50.9
[CH2]C(=O)NC(NC(=O)c1ccccc1)C(C)=O	[CH2-]C(=O)NC(NC(=O)c1ccccc1)C(C)=O	53.3
[CH2]C(=O)NC(NC(=O)c1ccccc1)C(N)=O	[CH2-]C(=O)NC(NC(=O)c1ccccc1)C(N)=O	55.7
[CH2]C(=O)NC(NC(C)=O)NC(=O)c1ccccc1	[CH2-]C(=O)NC(NC(C)=O)NC(=O)c1ccccc1	56.2
[CH2]C(=O)NC(NC(=O)c1ccccc1)OC(C)=O	[CH2-]C(=O)NC(NC(=O)c1ccccc1)OC(C)=O	57.1
[CH2]C(=O)NC(NC(=O)c1ccccc1)C(F)(F)F	[CH2-]C(=O)NC(NC(=O)c1ccccc1)C(F)(F)F	57.1
[CH2]C(=O)OC(NC(C)=O)NC(=O)c1ccccc1	[CH2-]C(=O)OC(NC(C)=O)NC(=O)c1ccccc1	59.1
[CH2]C(=O)C(NC(C)=O)NC(=O)c1ccccc1	[CH2-]C(=O)C(NC(C)=O)NC(=O)c1ccccc1	61.8
[CH2]C(=O)OC(Cl)NC(=O)c1ccccc1	[CH2-]C(=O)OC(Cl)NC(=O)c1ccccc1	62.6
[CH2]C(=O)OC(Br)NC(=O)c1ccccc1	[CH2-]C(=O)OC(Br)NC(=O)c1ccccc1	64.2
CC(=O)[N]C(NC(=O)c1ccccc1)C1CC1	CC(=O)[N-]C(NC(=O)c1ccccc1)C1CC1	77.1
CC(=O)[N]C(NC(=O)c1ccccc1)C(C)=O	CC(=O)[N-]C(NC(=O)c1ccccc1)C(C)=O	78.9
CC(=O)[N]C(NC(=O)c1ccccc1)C(N)=O	CC(=O)[N-]C(NC(=O)c1ccccc1)C(N)=O	79.7
CC(=O)NC([N]C(=O)c1ccccc1)C1CC1	CC(=O)NC([N-]C(=O)c1ccccc1)C1CC1	79.9
CC(=O)NC(NC(=O)c1ccccc1)C([NH])=O	CC(=O)NC(NC(=O)c1ccccc1)C([NH-])=O	81.0
CC(=O)[N]C(NC(=O)c1ccccc1)OC(C)=O	CC(=O)[N-]C(NC(=O)c1ccccc1)OC(C)=O	82.7
CC(=O)NC([N]C(=O)c1ccccc1)C(N)=O	CC(=O)NC([N-]C(=O)c1ccccc1)C(N)=O	83.4
CC(=O)NC([N]C(=O)c1ccccc1)C(C)=O	CC(=O)NC([N-]C(=O)c1ccccc1)C(C)=O	83.7
CC(=O)[N]C(NC(C)=O)NC(=O)c1ccccc1	CC(=O)[N-]C(NC(C)=O)NC(=O)c1ccccc1	84.7
CC(=O)NC([N]C(=O)c1ccccc1)NC(C)=O	CC(=O)NC([N-]C(=O)c1ccccc1)NC(C)=O	85.2
CC(=O)NC([N]C(=O)c1ccccc1)OC(C)=O	CC(=O)NC([N-]C(=O)c1ccccc1)OC(C)=O	85.7
CC(=O)OC(Cl)[N]C(=O)c1ccccc1	CC(=O)OC(Cl)[N-]C(=O)c1ccccc1	86.4
CC(=O)[N]C(NC(=O)c1ccccc1)C(F)(F)F	CC(=O)[N-]C(NC(=O)c1ccccc1)C(F)(F)F	86.7
CC(=O)NC([N]C(=O)c1ccccc1)C(F)(F)F	CC(=O)NC([N-]C(=O)c1ccccc1)C(F)(F)F	88.9